# Calculated conformers of CC#C[C@@H]1N[C@@H]1[N+](=O)[O-] (gas phase, atoms numbered as in the SMILES, hydrogens last, ±0.1 kcal/mol)

| conformer | shape | ΔE (kcal/mol) |
| --- | --- | --- |
| 1 | N5-C6-N7-O8 174° | 0.00 |
| 2 | N5-C6-N7-O8 169° | 3.82 |

15
CC#C[C@@H]1N[C@@H]1[N+](=O)[O-] conformer 1, 0.00 kcal/mol
C 2.13 1.72 -1.15
C 0.95 0.88 -0.96
C -0.02 0.19 -0.80
C -1.19 -0.63 -0.60
N -2.23 -0.24 0.37
C -1.40 -1.36 0.68
N -0.35 -1.19 1.71
O 0.26 -2.20 2.02
O -0.17 -0.07 2.16
H 2.71 1.76 -0.23
H 1.84 2.73 -1.42
H 2.76 1.32 -1.94
H -1.58 -1.10 -1.49
H -1.90 0.56 0.91
H -1.81 -2.36 0.73

15
CC#C[C@@H]1N[C@@H]1[N+](=O)[O-] conformer 2, 3.82 kcal/mol
C 2.78 -0.30 -1.26
C 1.41 0.09 -0.94
C 0.28 0.41 -0.65
C -1.07 0.75 -0.31
N -1.32 1.35 1.01
C -1.83 0.04 0.76
N -1.16 -1.07 1.48
O -1.75 -2.14 1.42
O -0.11 -0.86 2.04
H 3.45 0.56 -1.16
H 2.85 -0.68 -2.28
H 3.12 -1.07 -0.58
H -1.69 1.08 -1.14
H -2.08 2.03 0.97
H -2.88 -0.18 0.64